# Computed heats of reaction (gas phase, 298.15 K, ±0.04 eV)

reaction: type, heat of reaction (eV), Gibbs energy of reaction (eV), log10 K
CCOCc1ccc(C(F)(F)F)cc1 + chlorine (ClCl) ⇌ FC(F)(F)c1ccc(COCCCl)cc1 + hydrogen chloride (Cl): chlorination of a saturated carbon, -1.193, -1.145, 19.4
CCOCc1ccc(C(F)(F)F)cc1 + chlorine (ClCl) ⇌ CCOCc1ccc(C(F)(F)F)cc1Cl + hydrogen chloride (Cl): chlorination of the aromatic ring, -1.280, -1.259, 21.3
CCOCc1ccc(C(F)(F)F)cc1 + nitric acid (O[N+](=O)[O-]) ⇌ CCOCc1ccc(C(F)(F)F)c([N+](=O)[O-])c1 + water (O): nitration of the aromatic ring with nitric acid, -0.963, -0.884, 14.9
CCOCc1ccc(C(F)(F)F)cc1 + methane (C) ⇌ CCOC + Cc1ccc(C(F)(F)F)cc1: exchange of groups with methane, 0.180, 0.048, -0.8
CCOCc1ccc(C(F)(F)F)cc1 + chlorine (ClCl) ⇌ CCOC(Cl)c1ccc(C(F)(F)F)cc1 + hydrogen chloride (Cl): chlorination of a saturated carbon, -1.440, -1.417, 24.0
CCOCc1ccc(C(F)(F)F)cc1 + nitric acid (O[N+](=O)[O-]) ⇌ CCOCc1ccc(C(F)(F)F)cc1[N+](=O)[O-] + water (O): nitration of the aromatic ring with nitric acid, -1.192, -1.116, 18.9
CCOCc1ccc(C(F)(F)F)cc1 + methane (C) ⇌ CCOCc1ccc(C)cc1 + fluoroform (FC(F)F): exchange of groups with methane, 0.241, 0.130, -2.2
CCOCc1ccc(C(F)(F)F)cc1 + chlorine (ClCl) ⇌ CCOCc1ccc(C(F)(F)F)c(Cl)c1 + hydrogen chloride (Cl): chlorination of the aromatic ring, -1.136, -1.098, 18.6
NC(=O)C1CCC(=O)C(N)C1 + water (O) ⇌ NC(=O)C1CCC(O)(O)C(N)C1: hydration of the carbonyl group, -0.454, 0.077, -1.3
NC(=O)C1CCC(=O)C(N)C1 + hydrogen cyanide (C#N) ⇌ N#CC1(O)CCC(C(N)=O)CC1N: addition of hydrogen cyanide to the carbonyl group, -0.680, -0.160, 2.7
NC(=O)C1CCC(=O)C(N)C1 + chlorine (ClCl) ⇌ NC(=O)C1CC(N)C(=O)C(Cl)C1 + hydrogen chloride (Cl): chlorination of a saturated carbon, -1.249, -1.217, 20.6
NC(=O)C1CCC(=O)C(N)C1 + methanol (CO) ⇌ COC1(O)CCC(C(N)=O)CC1N: addition of methanol to the carbonyl group, -0.567, 0.074, -1.3
NC(=O)C1CCC(=O)C(N)C1 + hydroxylamine (NO) ⇌ NC(=O)C1CCC(=NO)C(N)C1 + water (O): oxime formation, -0.447, -0.361, 6.1
NC(=O)C1CCC(=O)C(N)C1 + water (O) ⇌ ammonia (N) + NC1CC(C(=O)O)CCC1=O: hydrolysis of the C(=O)-N bond, 0.038, 0.067, -1.1
NC(=O)C1CCC(=O)C(N)C1 + hydrogen ([H][H]) ⇌ NC(=O)C1CCC(O)C(N)C1: hydrogenation of the C=O bond, -0.771, -0.354, 6.0
NC(=O)C1CCC(=O)C(N)C1 + methylamine (CN) ⇌ CN=C1CCC(C(N)=O)CC1N + water (O): imine formation with methylamine, -0.019, 0.041, -0.7
O=C1CC(c2ccccc2)CN1c1ccccc1 + chlorine (ClCl) ⇌ O=C1C(Cl)C(c2ccccc2)CN1c1ccccc1 + hydrogen chloride (Cl): chlorination of a saturated carbon, -1.182, -1.143, 19.3
O=C1CC(c2ccccc2)CN1c1ccccc1 + chlorine (ClCl) ⇌ O=C1CC(c2ccccc2)CN1c1cccc(Cl)c1 + hydrogen chloride (Cl): chlorination of the aromatic ring, -1.280, -1.248, 21.1
O=C1CC(c2ccccc2)CN1c1ccccc1 + chlorine (ClCl) ⇌ O=C1CC(Cl)(c2ccccc2)CN1c1ccccc1 + hydrogen chloride (Cl): chlorination of a saturated carbon, -1.266, -1.227, 20.7
O=C1CC(c2ccccc2)CN1c1ccccc1 + chlorine (ClCl) ⇌ O=C1CC(c2ccccc2Cl)CN1c1ccccc1 + hydrogen chloride (Cl): chlorination of the aromatic ring, -1.290, -1.231, 20.8
O=C1CC(c2ccccc2)CN1c1ccccc1 + nitric acid (O[N+](=O)[O-]) ⇌ O=C1CC(c2ccccc2[N+](=O)[O-])CN1c1ccccc1 + water (O): nitration of the aromatic ring with nitric acid, -1.225, -1.123, 19.0
O=C1CC(c2ccccc2)CN1c1ccccc1 + nitric acid (O[N+](=O)[O-]) ⇌ O=C1CC(c2ccccc2)CN1c1ccc([N+](=O)[O-])cc1 + water (O): nitration of the aromatic ring with nitric acid, -1.359, -1.291, 21.8
CC(=O)Oc1ccc(Cc2ccccc2)s1 + methane (C) ⇌ CC(=O)Oc1ccc(C)s1 + toluene (Cc1ccccc1): exchange of groups with methane, 0.115, -0.044, 0.7
CC(=O)Oc1ccc(Cc2ccccc2)s1 + chlorine (ClCl) ⇌ CC(=O)Oc1ccc(Cc2ccccc2Cl)s1 + hydrogen chloride (Cl): chlorination of the aromatic ring, -1.292, -1.256, 21.2
CC(=O)Oc1ccc(Cc2ccccc2)s1 + nitric acid (O[N+](=O)[O-]) ⇌ CC(=O)Oc1ccc(Cc2ccc([N+](=O)[O-])cc2)s1 + water (O): nitration of the aromatic ring with nitric acid, -1.338, -1.267, 21.4
CC(=O)Oc1ccc(Cc2ccccc2)s1 + chlorine (ClCl) ⇌ O=C(CCl)Oc1ccc(Cc2ccccc2)s1 + hydrogen chloride (Cl): chlorination of a saturated carbon, -0.978, -0.945, 16.0
CC(=O)Oc1ccc(Cc2ccccc2)s1 + water (O) ⇌ acetic acid (CC(=O)O) + Oc1ccc(Cc2ccccc2)s1: hydrolysis of the C(=O)-O bond, -0.060, -0.140, 2.4
CC(=O)Oc1ccc(Cc2ccccc2)s1 + nitric acid (O[N+](=O)[O-]) ⇌ CC(=O)Oc1cc([N+](=O)[O-])c(Cc2ccccc2)s1 + water (O): nitration of the aromatic ring with nitric acid, -1.276, -1.206, 20.4
CC(=O)Oc1ccc(Cc2ccccc2)s1 + chlorine (ClCl) ⇌ CC(=O)Oc1ccc(C(Cl)c2ccccc2)s1 + hydrogen chloride (Cl): chlorination of a saturated carbon, -1.201, -1.173, 19.8
CC(=O)Oc1ccc(Cc2ccccc2)s1 + chlorine (ClCl) ⇌ CC(=O)Oc1cc(Cl)c(Cc2ccccc2)s1 + hydrogen chloride (Cl): chlorination of the aromatic ring, -1.244, -1.212, 20.5